# Conformers, computed (isolated molecules, atoms numbered as in the SMILES, hydrogens last, from a machine-learned potential, ±0.4 kJ/mol)

## CC(C)(C)[C@]12CCS[C@H]1SC[C@H](CC[C@@H]1CCCOC1)C2

conformer	shape	relative energy (kJ/mol)
1	C1-C2-C5-C6 178°; C11-C12-C13-C14 176°; C12-C13-C14-C15 -170°; C13-C14-C15-C16 -65°	0.00
2	C1-C2-C5-C6 58°; C11-C12-C13-C14 68°; C12-C13-C14-C15 -176°; C13-C14-C15-C16 -65°	0.01
3	C1-C2-C5-C6 -62°; C11-C12-C13-C14 176°; C12-C13-C14-C15 -176°; C13-C14-C15-C16 -171°	1.93
4	C1-C2-C5-C6 57°; C11-C12-C13-C14 84°; C12-C13-C14-C15 -67°; C13-C14-C15-C16 -65°	6.24
5	C1-C2-C5-C6 -177°; C11-C12-C13-C14 -55°; C12-C13-C14-C15 -141°; C13-C14-C15-C16 -166°	6.91

## CC(C)(C)[C@]12CCS[C@H]1SC[C@@H](CC[C@@H]1CCCOC1)C2

conformer	shape	relative energy (kJ/mol)
1	C1-C2-C5-C6 -164°; C11-C12-C13-C14 -61°; C12-C13-C14-C15 -53°; C13-C14-C15-C16 -54°; C2 on C5 axial; C6 on C5 equatorial; S8 on C9 axial; C13 on C12 equatorial; C14 on C15 axial	0.00
2	C1-C2-C5-C6 -45°; C11-C12-C13-C14 180°; C12-C13-C14-C15 55°; C13-C14-C15-C16 -176°; C2 on C5 axial; C6 on C5 equatorial; S8 on C9 axial; C13 on C12 equatorial; C14 on C15 axial	1.33
3	C1-C2-C5-C6 -44°; C11-C12-C13-C14 -66°; C12-C13-C14-C15 -168°; C13-C14-C15-C16 -61°; C2 on C5 axial; C6 on C5 equatorial; S8 on C9 axial; C13 on C12 equatorial; C14 on C15 axial	1.68
4	C1-C2-C5-C6 76°; C11-C12-C13-C14 69°; C12-C13-C14-C15 -166°; C13-C14-C15-C16 -159°; C2 on C5 axial; C6 on C5 equatorial; S8 on C9 axial; C13 on C12 equatorial; C14 on C15 axial	6.61
5	C1-C2-C5-C6 -77°; C11-C12-C13-C14 -75°; C12-C13-C14-C15 -96°; C13-C14-C15-C16 -177°; C2 on C5 axial; C6 on C5 equatorial; S8 on C9 axial; C13 on C12 equatorial; C14 on C15 equatorial	9.86